**Electron affinities of radicals, calculated (gas phase, 298.15 K, ±0.5 kcal/mol)**

radical,anion,electron affinity (kcal/mol)
[CH2]C(=O)C(O)C(=O)OCC1CC1,[CH2-]C(=O)C(O)C(=O)OCC1CC1,58.5
CC(=O)[C](O)C(=O)OCC1CC1,CC(=O)[C-](O)C(=O)OCC1CC1,50.7
CC(=O)C([O])C(=O)OCC1CC1,CC(=O)C([O-])C(=O)OCC1CC1,62.8
[NH]C(=O)Cc1cccc(-c2ccco2)c1,[NH-]C(=O)Cc1cccc(-c2ccco2)c1,71.4
NC(=O)[CH]c1cccc(-c2ccco2)c1,NC(=O)[CH-]c1cccc(-c2ccco2)c1,45.7